Computed conformers of C[S@](=O)[C@@H]1C(=O)N[C@@H]1[N+](=O)[O-] (gas phase, atoms numbered as in the SMILES, hydrogens last, from a machine-learned potential, ±0.4 kJ/mol)

| conformer | shape | energy above the lowest (kJ/mol) |
| --- | --- | --- |
| 1 | C1-S2-C4-C5 -62°; N7-C8-N9-O10 -15° | 0.00 |
| 2 | C1-S2-C4-C5 179°; N7-C8-N9-O10 -177° | 5.21 |